# Calculated reaction energies (isolated molecules, 298.15 K, machine-learned potential, ±3 kJ/mol)

reaction: ΔH (kJ/mol)
CC(C)CC(C)(C)Cl ⇌ CC(C)=CC(C)C + Cl (hydrogen chloride): 62
CC(C)CC(C)(C)Cl + C (methane) ⇌ CCC (propane) + CCC(C)(C)Cl: 10
CC(C)CC(C)(C)F + ClCl (chlorine) ⇌ CC(C)(F)CC(C)(C)Cl + Cl (hydrogen chloride): -133
CC(C)CC(C)(C)F + C (methane) ⇌ CC(C)(C)F + CC(C)C (isobutane): 2
CC(C)CC(C)(C)N + C (methane) ⇌ CC (ethane) + CC(C)CC(C)N: 16
CC(C)CC(C)(C)N + ClCl (chlorine) ⇌ CC(C)C(Cl)C(C)(C)N + Cl (hydrogen chloride): -131
CC(C)CC(C)(C)N(C)C + C (methane) ⇌ CC(C)C (isobutane) + CN(C)C(C)(C)C: 0
CC(C)CC(C)(C)N(C)C + ClCl (chlorine) ⇌ CC(C)C(Cl)C(C)(C)N(C)C + Cl (hydrogen chloride): -122
CC(C)CC(C)(C)O ⇌ CC(C)=CC(C)C + O (water): 43
CC(C)CC(C)(C)O + ClCl (chlorine) ⇌ CC(C)(O)CC(C)(C)Cl + Cl (hydrogen chloride): -135
CC(C)CC(C)(C)S + C (methane) ⇌ CC(C)S + CCC(C)C: 14
CC(C)CC(C)(C)S + ClCl (chlorine) ⇌ CC(CCl)CC(C)(C)S + Cl (hydrogen chloride): -121
CC(C)CC(C)(C)[N+](=O)[O-] + ClCl (chlorine) ⇌ CC(CCl)CC(C)(C)[N+](=O)[O-] + Cl (hydrogen chloride): -121
CC(C)CC(C)(C)[N+](=O)[O-] + C (methane) ⇌ CC (ethane) + CCCC(C)(C)[N+](=O)[O-]: 14
CCC(C)(C)CC(C)(C)C + ClCl (chlorine) ⇌ CCC(C)(C)C(Cl)C(C)(C)C + Cl (hydrogen chloride): -118
CCC(C)(C)CC(C)(C)C + C (methane) ⇌ CC(C)(C)C (neopentane) + CCC(C)(C)C: -20
CCC(C)(C)CC(C)C + ClCl (chlorine) ⇌ CC(C)CC(C)(C)C(C)Cl + Cl (hydrogen chloride): -131
CCC(C)(C)CC(C)C + C (methane) ⇌ CC(C)CC(C)C + CCC (propane): 7
CCC(C)(C)CC(N)=O + ClCl (chlorine) ⇌ CC(Cl)C(C)(C)CC(N)=O + Cl (hydrogen chloride): -137
CCC(C)(C)CC(N)=O + ClCl (chlorine) ⇌ CCC(C)(C)C(Cl)C(N)=O + Cl (hydrogen chloride): -122
CCC(C)(C)CCN + C (methane) ⇌ CC (ethane) + CCC(C)CCN: 18
CCC(C)(C)CCN + ClCl (chlorine) ⇌ CCC(C)(C)CC(N)Cl + Cl (hydrogen chloride): -150
CCC(C)(C)COC(C)=O + O (water) ⇌ CC(=O)O (acetic acid) + CCC(C)(C)CO: 20
CCC(C)(C)COC(C)=O + ClCl (chlorine) ⇌ CC(=O)OCC(C)(C)CCCl + Cl (hydrogen chloride): -119